## Isomers (computed, gas phase, 298.15 K)

### C12H24N2O2 (±3 kJ/mol)

{"isomer": "OCCN1CCC[C@H]2[C@H](NO)CCCC[C@H]21", "enthalpy_above_the_lowest_of_these_kj_per_mol": 161}
{"isomer": "CN(C)[C@]1(CN)O[C@H](O)C[C@H]2CCCC[C@H]21", "enthalpy_above_the_lowest_of_these_kj_per_mol": 0}

### C12H19N3O3S (±1.2 kJ/mol)

{"isomer": "O=S(=O)(Nc1cc[nH]c1)[C@]12CCCCC[C@@H]1NOC2", "enthalpy_above_the_lowest_of_these_kj_per_mol": 5}
{"isomer": "O=S(=O)(Nc1cc[nH]c1)[C@]12CCCCC[C@H]1NOC2", "enthalpy_above_the_lowest_of_these_kj_per_mol": 0}